**Computed conformers of CO[C@@H](/N=C/c1nccs1)Oc1sc([C@H](O)S(N)(=O)=O)cc1N (gas phase, atoms numbered as in the SMILES, hydrogens last, ±0.004 eV)**

{"conformer": "1", "shape": "C1-O2-C3-N4 174°; O2-C3-N4-C5 -143°; N4-C5-C6-N7 179°; O2-C3-O11-C12 175°; C3-O11-C12-S13 -81°; hydrogen bond O16-H···O19 2.25 Å", "energy_above_the_lowest_ev": 0.000}
{"conformer": "2", "shape": "C1-O2-C3-N4 -54°; O2-C3-N4-C5 138°; N4-C5-C6-N7 179°; O2-C3-O11-C12 101°; C3-O11-C12-S13 119°; hydrogen bond O16-H···O19 2.27 Å; hydrogen bond N23-H···O2 2.16 Å", "energy_above_the_lowest_ev": 0.114}
{"conformer": "3", "shape": "C1-O2-C3-N4 -54°; O2-C3-N4-C5 141°; N4-C5-C6-N7 180°; O2-C3-O11-C12 88°; C3-O11-C12-S13 110°; hydrogen bond N23-H···O2 2.10 Å", "energy_above_the_lowest_ev": 0.191}
{"conformer": "4", "shape": "C1-O2-C3-N4 -54°; O2-C3-N4-C5 -124°; N4-C5-C6-N7 -179°; O2-C3-O11-C12 103°; C3-O11-C12-S13 120°; hydrogen bond N23-H···O2 2.16 Å", "energy_above_the_lowest_ev": 0.196}
{"conformer": "5", "shape": "C1-O2-C3-N4 -54°; O2-C3-N4-C5 142°; N4-C5-C6-N7 180°; O2-C3-O11-C12 101°; C3-O11-C12-S13 126°; hydrogen bond N23-H···O2 2.12 Å", "energy_above_the_lowest_ev": 0.232}